Geometry, calculated (gas phase, Å, at the energy minimum):

21
C7H9F3O2
C -2.90 0.93 -0.23
H -3.85 0.80 -0.74
C -1.82 0.13 -0.89
H -0.17 1.23 0.06
O 0.09 -2.07 -0.35
C 3.15 0.91 1.47
F 3.28 2.21 1.67
H -1.27 -1.16 -2.49
H -3.02 0.63 0.81
C 1.69 -0.68 0.59
O 1.97 0.69 0.88
F 4.18 0.49 0.74
F 3.25 0.29 2.66
H 2.45 -1.08 -0.08
H -2.64 1.98 -0.23
C -0.48 0.26 -0.29
H 1.69 -1.27 1.51
C -2.06 -0.65 -1.96
H -3.07 -0.73 -2.36
C 0.35 -0.77 -0.06
H -0.81 -2.12 -0.70
SMILES: C=C(C)/C=C(\O)COC(F)(F)F

24
C9H11ClN2O
C -0.09 0.86 0.94
H 1.39 2.26 1.47
Cl -1.24 -4.47 -1.56
N 1.20 2.45 -1.31
H 1.12 -1.50 1.43
H -2.73 1.91 1.85
H 2.94 1.74 -0.43
C -0.92 -2.93 -0.83
C 1.89 1.47 -0.49
H 0.23 2.21 -1.42
H 1.84 0.51 -1.00
C -1.68 -1.83 -1.20
H 0.66 -3.69 0.40
H 1.95 0.59 1.48
N -0.94 1.69 1.43
C -0.42 -0.46 0.35
C -1.43 -0.60 -0.60
C 1.34 1.31 0.94
H -2.45 -1.93 -1.95
C 0.08 -2.82 0.12
O -2.26 1.21 1.41
H 1.22 3.36 -0.86
H -2.03 0.26 -0.88
C 0.33 -1.58 0.70
SMILES: NCC/C(=N/O)c1ccc(Cl)cc1

24
C9H11ClN2O
C -0.51 -0.73 -2.65
C -0.55 -0.51 -1.28
C 0.57 -0.03 0.90
H -2.30 0.02 2.82
Cl 0.78 -1.00 -5.01
H -1.07 -1.35 1.21
H -1.51 -0.50 -0.78
H -0.10 -1.02 2.64
H -2.97 1.69 1.36
O 1.46 0.78 2.77
H -1.02 1.23 2.82
C 1.84 -0.27 -1.24
N 1.56 0.64 1.38
H 2.84 -0.49 -3.13
C 1.90 -0.49 -2.60
H 2.27 1.27 2.98
H 2.75 -0.09 -0.68
H -1.41 -0.90 -3.21
N -2.22 1.10 1.04
C -1.54 0.50 2.20
C 0.72 -0.72 -3.30
H -1.58 1.70 0.54
C -0.54 -0.57 1.76
C 0.62 -0.27 -0.56
SMILES: NCC/C(=N\O)c1ccc(Cl)cc1

26
C11H11N3O
H 2.42 0.73 0.54
C -1.74 -4.12 -1.85
O 3.58 3.13 1.64
N -0.60 1.87 0.72
C -1.24 -2.82 -1.29
H 1.48 -0.78 -1.35
H -1.32 -4.31 -2.84
C 0.50 -1.15 -1.08
C -0.29 -0.41 -0.19
N 0.06 2.93 1.21
H -3.01 -2.43 -0.14
H -2.82 -4.12 -1.93
H 1.00 4.88 2.10
C -1.56 -0.89 0.14
C 0.22 0.85 0.36
C -2.03 -2.07 -0.41
H -1.45 -4.95 -1.21
C 2.41 3.47 1.66
C 1.50 1.27 0.65
C 1.34 2.57 1.17
H 0.65 -2.90 -2.30
H -1.59 1.93 0.59
H 2.65 5.32 2.46
N 1.98 4.67 2.10
C 0.03 -2.34 -1.61
H -2.17 -0.35 0.85
SMILES: Cc1ccc(-c2cc(C(N)=O)n[nH]2)cc1

28
C9H15ClO3
H 2.87 -0.62 -2.04
Cl 1.98 1.50 1.56
H 4.55 0.69 -0.04
H -6.16 1.37 -0.54
C 2.81 -0.05 -1.12
C -0.73 -0.16 -0.07
O -4.18 0.99 -0.58
C 1.59 -0.46 -0.30
H 3.41 -1.85 1.15
H -5.74 -0.35 -0.31
C -3.19 0.24 -0.08
H 1.41 -1.55 -0.40
H 2.69 1.00 -1.39
C 2.02 -0.25 1.15
H -0.66 0.07 1.00
H -1.71 1.69 -0.57
H 1.38 -0.74 1.88
H 4.01 -0.43 2.01
H -1.91 0.42 -1.76
C 4.02 -0.26 -0.19
O -3.36 -0.63 0.74
H -5.50 0.81 1.02
C 3.45 -0.76 1.14
H 4.74 -0.96 -0.60
C -5.48 0.68 -0.06
H -0.89 -1.23 -0.17
C -1.87 0.61 -0.69
O 0.45 0.23 -0.74
SMILES: COC(=O)CCO[C@H]1CCC[C@H]1Cl